**Computed vibrations (isolated molecules, harmonic)**

**Cc1ccc(/C=C(/C2CC2)[C@@H]2CO2)cc1, C14H16O**

Frequencies (harmonic, cm-1): 16, 40, 54, 58, 79, 119, 161, 175, 200, 246, 311, 327, 348, 399, 416, 432, 518, 535, 575, 636, 657, 724, 747, 770, 800, 817, 834, 840, 854, 860, 898, 906, 945, 946, 970, 994, 1008, 1011, 1040, 1053, 1064, 1082, 1097, 1117, 1133, 1135, 1166, 1183, 1203, 1204, 1207, 1229, 1243, 1259, 1293, 1311, 1338, 1350, 1410, 1418, 1439, 1448, 1473, 1496, 1501, 1514, 1525, 1553, 1611, 1662, 1691, 3038, 3104, 3114, 3127, 3140, 3147, 3150, 3153, 3154, 3166, 3170, 3183, 3191, 3209, 3235, 3247
Zero-point energy: 164.7 kcal/mol
Entropy at 298.15 K (vibrations below 60 cm^-1 counted as 60): 504.7 J/(mol K)
Rotational constants (GHz): 1.307, 0.310, 0.269

**Cc1ccc(/C=C(/C2CC2)[S@@](C)=O)cc1, C13H16OS**

Frequencies (harmonic, cm-1): 12, 23, 31, 42, 59, 87, 145, 167, 173, 215, 232, 274, 289, 324, 356, 391, 406, 419, 469, 507, 559, 589, 614, 654, 692, 725, 770, 796, 821, 842, 853, 857, 875, 906, 932, 951, 967, 970, 986, 1008, 1040, 1046, 1056, 1064, 1081, 1103, 1122, 1135, 1149, 1204, 1206, 1227, 1240, 1250, 1302, 1322, 1332, 1348, 1412, 1418, 1437, 1454, 1469, 1474, 1497, 1500, 1515, 1551, 1613, 1661, 1687, 3039, 3044, 3106, 3128, 3133, 3140, 3151, 3154, 3160, 3166, 3175, 3178, 3183, 3201, 3230, 3245
Zero-point energy: 160.6 kcal/mol
Entropy at 298.15 K (vibrations below 60 cm^-1 counted as 60): 533.3 J/(mol K)
Rotational constants (GHz): 1.031, 0.294, 0.257

**Cc1ccc(/C=C(/O)C2CC2)cc1, C12H14O**

Frequencies (harmonic, cm-1): 11, 38, 69, 89, 120, 163, 227, 246, 305, 337, 351, 367, 408, 417, 497, 516, 596, 610, 651, 717, 750, 791, 810, 826, 837, 850, 866, 887, 939, 963, 966, 983, 1007, 1040, 1058, 1064, 1092, 1107, 1131, 1134, 1182, 1203, 1205, 1217, 1234, 1247, 1262, 1318, 1341, 1370, 1417, 1434, 1451, 1472, 1496, 1501, 1513, 1555, 1612, 1663, 1731, 3037, 3102, 3125, 3140, 3143, 3155, 3163, 3165, 3168, 3182, 3198, 3233, 3250, 3829
Zero-point energy: 143.2 kcal/mol
Entropy at 298.15 K (vibrations below 60 cm^-1 counted as 60): 465.7 J/(mol K)
Rotational constants (GHz): 1.796, 0.432, 0.382

**Cl/C=C(/Br)C1CC1, C5H6BrCl**

Frequencies (harmonic, cm-1): 50, 141, 174, 195, 260, 295, 368, 543, 690, 783, 807, 826, 840, 886, 952, 1006, 1063, 1085, 1121, 1140, 1202, 1226, 1296, 1398, 1476, 1514, 1658, 3151, 3155, 3160, 3235, 3240, 3252
Zero-point energy: 60.3 kcal/mol
Entropy at 298.15 K (vibrations below 60 cm^-1 counted as 60): 376.1 J/(mol K)
Rotational constants (GHz): 2.005, 0.929, 0.654

**Cl/C=C(\Br)C1CC1, C5H6BrCl**

Frequencies (harmonic, cm-1): 64, 134, 145, 174, 304, 360, 438, 537, 590, 784, 805, 840, 857, 888, 951, 1031, 1059, 1087, 1131, 1156, 1202, 1228, 1270, 1403, 1473, 1513, 1663, 3151, 3157, 3165, 3219, 3240, 3252
Zero-point energy: 60.4 kcal/mol
Entropy at 298.15 K (vibrations below 60 cm^-1 counted as 60): 374.9 J/(mol K)
Rotational constants (GHz): 1.627, 1.154, 0.705